Calculated reaction enthalpies from bond strengths (isolated molecules, 298.15 K, bond dissociation enthalpies in kcal/mol, ±0.5 kcal/mol):

C=CC(C)(C)CCO + CCl (chloromethane) → C=CC(C)(C)C + OCCCl; broken C-C in C=CC(C)(C)CCO 71.7, C-Cl in CCl (chloromethane) 83.6; formed C-C in C=CC(C)(C)C 73.1, C-Cl in OCCCl 86.0; ΔH 155.3 - 159.1 = -3.8 kcal/mol